Geometry and vibrations, computed (isolated molecules, Å, at the energy minimum):

OCC[C@H]1CC[C@H](/C=C\[C@]23CCCN[C@@H]2NCC3)[C@H]2CCN[C@H]12, C19H33N3O

56
OCC[C@H]1CC[C@H](/C=C\[C@]23CCCN[C@@H]2NCC3)[C@H]2CCN[C@H]12
H 2.6557 -0.5503 3.6947
C 2.7516 -0.8395 -0.3291
H 3.6684 -0.7853 -0.9216
H -0.4320 1.0499 3.1594
C -1.2495 1.9457 -0.5855
H 2.5121 1.3066 -0.2853
H 1.6914 1.0670 2.0215
C 3.1130 -1.0537 1.1472
H -2.0135 -0.5331 -2.8796
O 2.5669 -3.9630 0.2429
H -3.2880 -0.8240 -0.7853
C 1.8178 -1.0516 1.9326
C -0.1114 1.7313 0.0824
H 4.7639 -2.3419 0.6348
C 0.6285 0.4424 0.2811
H 3.9514 -4.4137 1.7191
H -2.1408 -0.3969 0.4915
C -3.3388 1.5844 -1.8830
H -1.6243 2.9595 -0.6420
C 0.6344 -0.7417 3.9107
H 0.3715 2.5981 0.5285
H 4.4868 -2.1865 2.3581
C 1.9210 0.4242 -0.5538
H 3.6947 -0.1796 1.4709
N -2.9506 2.6585 -2.7718
H -5.0795 2.0692 -0.9238
C 3.2440 -3.6242 1.4496
H 1.1953 -1.8818 1.5707
C 3.9783 -2.2947 1.3970
H -4.7726 0.4402 0.5958
C -2.8053 0.0081 -0.2674
H -3.4661 1.4434 1.2262
C -2.2965 2.0689 -3.9425
H 2.1933 -1.7095 -0.6804
C 1.0281 0.2379 1.7364
H 2.4787 -3.5930 2.2218
H -0.6059 0.8249 -4.3949
C -0.0593 0.0933 2.7979
H -0.9083 -0.4566 2.3877
H -2.9705 1.3817 -4.4788
H 1.6748 0.5267 -1.6126
H -0.4497 -0.2519 -2.1256
H 0.0308 -1.6117 4.1666
H -3.7617 3.1934 -3.0547
C -1.0505 1.2961 -3.5170
N 1.9414 -1.2003 3.3832
C -1.3655 0.2394 -2.4527
H 0.7877 -0.1701 4.8241
C -3.8545 0.9633 0.3277
H -3.8794 0.8035 -2.4569
H -0.3212 2.0010 -3.1142
H 0.0059 -0.4039 -0.0243
H 3.2269 -4.0713 -0.4444
C -2.1001 0.9065 -1.2903
H -2.0242 2.8695 -4.6286
N -4.0948 1.9951 -0.7143

Vibrational wavenumbers, cm⁻¹: 29, 30, 42, 54, 81, 95, 105, 121, 139, 149, 158, 183, 191, 220, 233, 254, 286, 296, 308, 339, 358, 363, 377, 398, 419, 430, 440, 480, 491, 500, 534, 552, 575, 594, 618, 637, 686, 691, 748, 768, 790, 792, 804, 833, 836, 862, 872, 878, 888, 905, 917, 926, 939, 944, 951, 967, 984, 994, 998, 1004, 1019, 1031, 1036, 1041, 1057, 1067, 1085, 1100, 1105, 1107, 1128, 1132, 1138, 1142, 1149, 1156, 1160, 1167, 1184, 1190, 1203, 1216, 1216, 1223, 1234, 1253, 1264, 1278, 1281, 1286, 1290, 1296, 1305, 1315, 1321, 1323, 1336, 1340, 1350, 1354, 1358, 1360, 1366, 1372, 1380, 1382, 1385, 1398, 1403, 1404, 1415, 1417, 1432, 1437, 1442, 1465, 1475, 1481, 1487, 1488, 1493, 1496, 1501, 1504, 1509, 1520, 1527, 1528, 1698, 2832, 2931, 2967, 2970, 2990, 3007, 3009, 3017, 3022, 3029, 3036, 3039, 3043, 3044, 3046, 3060, 3063, 3067, 3083, 3084, 3089, 3092, 3095, 3097, 3110, 3115, 3120, 3130, 3182, 3482, 3522, 3554, 3839
Zero-point energy: 13.937 eV
Entropy at 298.15 K (vibrations below 60 cm^-1 counted as 60): 633.8 J/(mol K)
Rotational constants (GHz): 0.476, 0.140, 0.124

Cc1cc(O)c2c(ccn2C#CCc2conc2OC(F)(F)F)c1, C16H11F3N2O3

35
Cc1cc(O)c2c(ccn2C#CCc2conc2OC(F)(F)F)c1
C -0.9473 -0.6109 -3.0415
C -1.4154 -1.7487 -2.1906
C 0.5324 -0.1975 2.1560
C -1.2054 -0.3800 -4.4166
C 2.0860 2.7890 4.8090
H 1.3487 3.5764 4.9660
F -2.9803 -1.9253 -6.9146
C 1.4553 0.4032 4.3258
C 0.9441 -0.5635 3.4474
N 0.0676 -1.3423 1.5161
C -0.9008 -1.6268 -0.8278
H 2.9751 3.2523 4.3807
C 0.6265 1.1258 1.7195
C 0.1905 -2.4099 2.4001
C 1.1316 2.0603 2.6020
H -2.5066 -1.7768 -2.1825
H 0.9184 -2.5857 4.4373
H 1.7716 0.1238 5.3216
C 1.5471 1.7155 3.9052
H 1.2110 3.0926 2.2783
O -1.9565 -1.2431 -5.1539
F -2.8849 0.1951 -6.5835
O -0.0038 1.2561 -3.7887
H 0.2653 0.7706 -1.7934
O 0.2216 1.4414 0.4518
H -1.0842 -2.6932 -2.6261
H -0.1225 -3.3883 2.0816
C -0.1873 0.4604 -2.7200
H 0.2800 2.3951 0.3513
N -0.6630 0.7076 -4.8835
H 2.3539 2.3787 5.7802
C 0.7160 -1.9752 3.5751
C -2.2241 -0.9437 -6.4594
C -0.4351 -1.4544 0.2689
F -1.1257 -0.8784 -7.1921

Vibrational wavenumbers, cm⁻¹: 13, 16, 28, 35, 56, 74, 75, 82, 110, 143, 167, 174, 220, 232, 237, 260, 285, 318, 322, 334, 359, 363, 396, 412, 455, 481, 498, 537, 549, 559, 574, 589, 596, 613, 615, 627, 666, 694, 698, 725, 734, 770, 810, 814, 833, 865, 880, 882, 915, 948, 950, 963, 982, 987, 1014, 1065, 1077, 1095, 1133, 1149, 1181, 1194, 1218, 1238, 1245, 1250, 1261, 1295, 1306, 1313, 1329, 1356, 1377, 1393, 1421, 1440, 1474, 1475, 1491, 1494, 1506, 1530, 1546, 1581, 1641, 1683, 1685, 2349, 3038, 3041, 3074, 3102, 3128, 3151, 3186, 3255, 3268, 3276, 3822
Zero-point energy: 6.736 eV
Entropy at 298.15 K (vibrations below 60 cm^-1 counted as 60): 634.9 J/(mol K)
Rotational constants (GHz): 0.696, 0.081, 0.074

CCCNc1cccc(N)c1, C9H14N2

25
CCCNc1cccc(N)c1
H 1.3283 0.5430 -4.1233
H -1.2333 0.5139 1.2288
C 0.0458 1.5425 2.6223
H -0.5317 -1.4738 -0.0264
H 1.5105 1.7557 -1.9853
H -0.5973 -3.5231 -2.9507
N 0.6514 0.9039 0.3508
H 0.1133 -0.4450 1.8353
C -0.7923 1.1939 3.8427
C 0.5084 0.2229 -0.8524
H -1.8557 1.2101 3.6047
H -0.2115 2.5463 2.2735
C 0.9266 0.1006 -3.2221
N -0.8643 -2.9453 -2.1710
C -0.1673 0.5535 1.4919
H 0.2476 -1.6788 -4.2288
H -0.5481 0.1968 4.2094
C -0.1941 -1.7179 -2.1257
C 0.3229 -1.1512 -3.2877
H -0.6203 1.8986 4.6541
H 0.7611 1.8972 0.2271
C -0.1073 -1.0267 -0.9145
H 1.1054 1.5579 2.8823
C 1.0272 0.7887 -2.0259
H -0.8254 -3.4639 -1.3093

Vibrational wavenumbers, cm⁻¹: 52, 75, 93, 149, 218, 229, 245, 254, 277, 317, 384, 442, 467, 534, 551, 602, 616, 665, 697, 767, 774, 775, 840, 850, 911, 926, 972, 990, 1008, 1065, 1094, 1112, 1136, 1168, 1180, 1182, 1243, 1274, 1294, 1329, 1342, 1353, 1371, 1415, 1421, 1481, 1501, 1509, 1514, 1526, 1533, 1553, 1646, 1661, 1669, 2968, 3026, 3038, 3044, 3078, 3112, 3121, 3174, 3182, 3190, 3199, 3563, 3595, 3665
Zero-point energy: 5.964 eV
Entropy at 298.15 K (vibrations below 60 cm^-1 counted as 60): 436.1 J/(mol K)
Rotational constants (GHz): 2.361, 0.518, 0.430

CC(=O)OCC[C@H](C)C(C)C, C9H18O2

29
CC(=O)OCC[C@H](C)C(C)C
H -1.4897 1.1858 1.0593
H -0.4680 -0.8547 1.9868
C -1.7441 0.2038 0.6691
H 2.2834 0.9822 -1.4380
H 0.4323 1.6048 0.1185
H -2.6724 -0.1355 1.1230
H -3.2480 0.8006 -2.9597
O -3.2000 -1.4545 -0.8076
O -1.9679 0.4271 -0.7370
C -0.6368 -0.8034 0.9076
C -2.7096 -0.5044 -1.3624
H 2.7202 2.2651 -0.3083
C 0.6817 -0.5078 0.1880
H -3.4701 -0.9360 -3.2959
C -2.8335 -0.1958 -2.8251
H 0.6096 1.0548 2.5484
C 1.4918 1.1943 1.9239
H 3.3089 0.6301 -0.0459
C 1.2114 0.9127 0.4509
H 2.6219 -1.4879 -0.0116
H -1.8462 -0.2072 -3.2827
C 1.6861 -1.6045 0.5320
H 2.2789 0.5433 2.3054
C 2.4517 1.2117 -0.3852
H 0.4858 -0.5643 -0.8876
H 1.2753 -2.5818 0.2778
H -0.9930 -1.7885 0.6041
H 1.9124 -1.6133 1.5987
H 1.8280 2.2232 2.0533

Vibrational wavenumbers, cm⁻¹: 29, 44, 48, 66, 86, 148, 174, 206, 243, 251, 288, 303, 324, 338, 380, 437, 461, 540, 548, 612, 661, 724, 819, 866, 900, 931, 933, 972, 977, 1014, 1027, 1032, 1067, 1072, 1101, 1159, 1171, 1189, 1225, 1261, 1277, 1308, 1335, 1356, 1374, 1388, 1403, 1406, 1410, 1416, 1425, 1426, 1480, 1485, 1488, 1493, 1499, 1504, 1509, 1516, 1517, 1520, 1797, 3015, 3028, 3031, 3034, 3036, 3040, 3065, 3081, 3091, 3102, 3106, 3107, 3109, 3112, 3123, 3140, 3140, 3181
Zero-point energy: 7.098 eV
Entropy at 298.15 K (vibrations below 60 cm^-1 counted as 60): 485.9 J/(mol K)
Rotational constants (GHz): 1.820, 0.554, 0.533

C#CCC[C@H](C)SC, C7H12S

20
C#CCC[C@H](C)SC
H 1.1155 -0.2684 -1.9347
C 0.7595 0.4360 -1.1788
H -1.6232 3.8172 0.6441
H 2.4008 0.0018 1.0107
C 0.4677 -0.3192 0.1133
H -2.0228 -2.8300 1.2971
C -1.2711 -2.0507 1.3962
H 1.5738 1.1371 -0.9848
H -0.4661 -2.4201 2.0270
H -0.0463 0.3534 0.8043
C -1.2861 3.0737 -0.0341
H -1.2552 0.5144 -1.9512
H 2.2825 -1.4803 0.0473
H 1.5519 -1.4051 1.6504
C -0.4389 1.2055 -1.7394
H -1.7282 -1.1737 1.8502
C -0.9156 2.2348 -0.8171
C 1.7510 -0.8340 0.7453
H -0.1589 1.6766 -2.6821
S -0.6903 -1.6690 -0.2638

Vibrational wavenumbers, cm⁻¹: 37, 51, 104, 164, 174, 218, 230, 255, 322, 342, 393, 417, 567, 639, 649, 652, 748, 830, 843, 941, 974, 979, 990, 1037, 1077, 1110, 1146, 1200, 1257, 1307, 1334, 1357, 1371, 1395, 1413, 1476, 1480, 1486, 1491, 1500, 1504, 2172, 3030, 3032, 3043, 3046, 3055, 3080, 3100, 3106, 3122, 3131, 3145, 3464
Zero-point energy: 4.648 eV
Entropy at 298.15 K (vibrations below 60 cm^-1 counted as 60): 419.3 J/(mol K)
Rotational constants (GHz): 2.347, 1.012, 0.917

O=C(Nc1ncncn1)N[C@H]1CCC[C@@H]2CCCC[C@@H]2C1, C15H23N5O

44
O=C(Nc1ncncn1)N[C@H]1CCC[C@@H]2CCCC[C@@H]2C1
H 1.0276 -1.8515 1.5536
N -0.3799 6.8225 1.1105
H 1.9082 -3.9022 -1.7751
C 1.8321 -1.8088 0.8133
H 0.4058 0.4223 1.3423
H 2.9721 -3.3524 1.8123
N -1.7197 5.8078 -0.5684
H -2.8875 -1.8336 -0.0048
C 1.7017 -4.2757 0.3260
H 0.1102 -0.0265 -1.6379
H 0.4403 -4.7713 -1.3590
C 1.2594 -1.5121 -0.5730
C 0.0453 5.6014 1.4050
C -1.4516 -0.4795 0.7666
H -1.9359 -1.0679 -1.2520
O -1.9975 1.4188 -1.5216
C -0.9910 -2.7693 -0.2888
H 2.1107 -1.5371 -1.2647
H -0.8076 -3.0891 0.7410
H 0.9047 -4.4506 1.0527
C -1.4197 2.1611 -0.7484
H 0.0645 -2.4037 -2.0901
N -0.3227 4.4684 0.8112
C 0.3269 -2.6343 -1.0515
N -1.6725 3.5496 -0.8642
H -2.2851 0.1994 0.9439
C 1.0985 -3.9595 -1.0414
H -2.3338 3.7615 -1.5942
H -1.2724 -0.9955 1.7141
N -0.5721 1.7865 0.2187
C 0.6716 -0.1041 -0.7052
H -1.6500 7.8174 -0.1798
H 2.2778 -5.2007 0.2700
H 3.4549 -3.0461 0.1523
H -0.1509 2.5211 0.7691
C -1.2657 6.8476 0.1072
C 2.5881 -3.1344 0.8145
H -1.5470 -3.5844 -0.7600
H 2.4969 -0.9961 1.1183
H 0.7644 5.5090 2.2084
C -1.2135 4.6248 -0.1754
H 1.4991 0.6067 -0.7765
C -0.2116 0.3840 0.4445
C -1.8730 -1.5234 -0.2635

Vibrational wavenumbers, cm⁻¹: 20, 41, 46, 83, 100, 106, 129, 140, 170, 190, 207, 255, 285, 296, 309, 338, 344, 365, 382, 404, 404, 450, 484, 501, 533, 554, 592, 622, 645, 661, 687, 704, 711, 768, 775, 794, 825, 836, 841, 858, 878, 890, 914, 927, 943, 969, 977, 990, 996, 1007, 1025, 1048, 1048, 1060, 1080, 1093, 1105, 1111, 1138, 1152, 1156, 1168, 1178, 1195, 1200, 1219, 1254, 1265, 1275, 1282, 1286, 1304, 1313, 1325, 1335, 1348, 1363, 1369, 1374, 1375, 1378, 1384, 1387, 1394, 1400, 1410, 1419, 1424, 1425, 1440, 1484, 1489, 1491, 1492, 1495, 1503, 1510, 1511, 1548, 1594, 1610, 1636, 1776, 2984, 3001, 3014, 3016, 3017, 3020, 3022, 3029, 3031, 3040, 3056, 3059, 3062, 3064, 3072, 3081, 3087, 3089, 3099, 3190, 3193, 3533, 3620
Zero-point energy: 10.475 eV
Entropy at 298.15 K (vibrations below 60 cm^-1 counted as 60): 570.2 J/(mol K)
Rotational constants (GHz): 0.876, 0.126, 0.117